**Conformers (calculated, isolated molecules, atoms numbered as in the SMILES, hydrogens last, ±0.1 kcal/mol)**

C=C/C=C(/C(=O)C1CC1)[Si](C)(C)C

| conformer | shape | ΔE (kcal/mol) |
| --- | --- | --- |
| 1 | C1-C2-C3-C4 178°; C3-C4-C5-O6 146°; C4-C5-C7-C8 -150°; C3-C4-Si10-C11 23° | 0.00 |
| 2 | C1-C2-C3-C4 179°; C3-C4-C5-O6 137°; C4-C5-C7-C8 -151°; C3-C4-Si10-C11 51° | 0.54 |
| 3 | C1-C2-C3-C4 179°; C3-C4-C5-O6 105°; C4-C5-C7-C8 31°; C3-C4-Si10-C11 -62° | 3.02 |
| 4 | C1-C2-C3-C4 45°; C3-C4-C5-O6 142°; C4-C5-C7-C8 -151°; C3-C4-Si10-C11 143° | 3.82 |

C=C/C=C(\C(=O)C1CC1)c1ccc([N+](=O)[O-])cc1

| conformer | shape | ΔE (kcal/mol) |
| --- | --- | --- |
| 1 | C1-C2-C3-C4 180°; C3-C4-C5-O6 40°; C4-C5-C7-C8 149°; C3-C4-C10-C11 37°; C12-C13-N14-O15 0° | 0.00 |
| 2 | C1-C2-C3-C4 179°; C3-C4-C5-O6 123°; C4-C5-C7-C8 -145°; C3-C4-C10-C11 39°; C12-C13-N14-O15 180° | 0.87 |
| 3 | C1-C2-C3-C4 -178°; C3-C4-C5-O6 -134°; C4-C5-C7-C8 151°; C3-C4-C10-C11 31°; C12-C13-N14-O15 1° | 1.26 |

C=C/C=C(/C(=O)C1CCC1)C(C)(C)C

| conformer | shape | ΔE (kcal/mol) |
| --- | --- | --- |
| 1 | C1-C2-C3-C4 -180°; C3-C4-C5-O6 -159°; C4-C5-C7-C8 58°; C3-C4-C11-C12 -12° | 0.00 |
| 2 | C1-C2-C3-C4 -179°; C3-C4-C5-O6 126°; C4-C5-C7-C8 -68°; C3-C4-C11-C12 -68° | 0.14 |
| 3 | C1-C2-C3-C4 -179°; C3-C4-C5-O6 134°; C4-C5-C7-C8 -154°; C3-C4-C11-C12 169° | 0.25 |
| 4 | C1-C2-C3-C4 -180°; C3-C4-C5-O6 89°; C4-C5-C7-C8 94°; C3-C4-C11-C12 62° | 1.36 |

C=C/C=C(\C(=O)C1CCC1)C(C)(C)C

| conformer | shape | ΔE (kcal/mol) |
| --- | --- | --- |
| 1 | C1-C2-C3-C4 -179°; C3-C4-C5-O6 -118°; C4-C5-C7-C8 115°; C3-C4-C11-C12 109° | 0.00 |
| 2 | C1-C2-C3-C4 -179°; C3-C4-C5-O6 -125°; C4-C5-C7-C8 20°; C3-C4-C11-C12 103° | 1.48 |
| 3 | C1-C2-C3-C4 177°; C3-C4-C5-O6 67°; C4-C5-C7-C8 164°; C3-C4-C11-C12 95° | 1.54 |